Computed enthalpies of homolysis (isolated molecules, 298.15 K, some bonds left out, from a machine-learned potential, ±0.5 kcal/mol):

**N#CCNC(N)=O**

bond,radicals formed,enthalpy of homolysis (kcal/mol)
C-C,[C]#N + [CH2]NC(N)=O,110.7
C-N,[CH2]C#N + [NH]C(N)=O,81.2
C-N,N#CC[NH] + N[C]=O,94.4
C-N,N#CCN[C]=O + [NH2],98.5
C-H,N#C[CH]NC(N)=O + [H],84.7
N-H,N#CC[N]C(N)=O + [H],103.7
N-H,N#CCNC([NH])=O + [H],109.0

**CSc1cc(O)n[nH]1**

bond,radicals formed,enthalpy of homolysis (kcal/mol)
C-S,[CH3] + Oc1cc([S])[nH]n1,62.1
C-S,C[S] + Oc1c[c][nH]n1,92.0
C-O,CSc1c[c]n[nH]1 + [OH],116.2
C-H,[CH2]Sc1cc(O)n[nH]1 + [H],94.8
C-H,CSc1[c]c(O)n[nH]1 + [H],121.8
O-H,CSc1cc([O])n[nH]1 + [H],86.6
N-H,CSC1=CC(O)=N[N]1 + [H],91.9

**CC(C)C1CCCC(CO)C1**

bond,radicals formed,enthalpy of homolysis (kcal/mol)
C-C,[CH3] + C[CH]C1CCCC(CO)C1,86.9
C-C,C[CH]C + OCC1C[CH]CCC1,85.5
C-C,CC(C)C1C[CH]CCC1 + [CH2]O,85.8
C-O,[CH2]C1CCCC(C(C)C)C1 + [OH],94.2
C-H,[CH2]C(C)C1CCCC(CO)C1 + [H],101.3
C-H,C[C](C)C1CCCC(CO)C1 + [H],96.3
C-H,CC(C)[C]1CCCC(CO)C1 + [H],96.9
C-H,CC(C)C1[CH]CCC(CO)C1 + [H],98.8
C-H,CC(C)C1C[CH]CC(CO)C1 + [H],98.8
C-H,CC(C)C1CC[CH]C(CO)C1 + [H],99.2
C-H,CC(C)C1CCC[C](CO)C1 + [H],97.6
C-H,CC(C)C1CCCC([CH]O)C1 + [H],95.2
O-H,CC(C)C1CCCC(C[O])C1 + [H],104.4
C-H,CC(C)C1[CH]C(CO)CCC1 + [H],98.9

**COC(=O)c1cccc(C=CCBr)c1**

bond,radicals formed,enthalpy of homolysis (kcal/mol)
C-O,[CH3] + [O]C(=O)c1cccc(C=CCBr)c1,87.8
C-O,C[O] + O=[C]c1cccc(C=CCBr)c1,100.8
C-C,CO[C]=O + BrCC=Cc1c[c]ccc1,107.7
C-C,COC(=O)c1c[c]ccc1 + [CH]=CCBr,117.7
C-C,[CH]=Cc1cccc(C(=O)OC)c1 + [CH2]Br,101.1
C-Br,[CH2]C=Cc1cccc(C(=O)OC)c1 + [Br],52.0
C-H,[CH2]OC(=O)c1cccc(C=CCBr)c1 + [H],99.2
C-H,COC(=O)c1[c]ccc(C=CCBr)c1 + [H],114.1
C-H,COC(=O)c1c[c]cc(C=CCBr)c1 + [H],113.0
C-H,COC(=O)c1cc[c]c(C=CCBr)c1 + [H],112.3
C-H,COC(=O)c1cccc([C]=CCBr)c1 + [H],105.0
C-H,COC(=O)c1cccc(C=[C]CBr)c1 + [H],107.3
C-H,COC(=O)c1cccc(C=C[CH]Br)c1 + [H],82.4
C-H,COC(=O)c1[c]c(C=CCBr)ccc1 + [H],113.1

**O=C(C=C(O)O)C[N+](=O)[O-]**

bond,radicals formed,enthalpy of homolysis (kcal/mol)
C-C,O=[C]C[N+](=O)[O-] + [CH]=C(O)O,120.2
C-C,O=[C]C=C(O)O + [CH2][N+](=O)[O-],86.8
C-H,O=C([C]=C(O)O)C[N+](=O)[O-] + [H],120.9
O-H,[O]C(O)=CC(=O)C[N+](=O)[O-] + [H],89.1
C-N,[CH2]C(=O)C=C(O)O + O=[N+][O-],53.2

**O=C1OC(S)CC1C(F)(F)F**

bond,radicals formed,enthalpy of homolysis (kcal/mol)
C-S,O=C1O[CH]CC1C(F)(F)F + [SH],73.1
C-C,O=C1[CH]CC(S)O1 + F[C](F)F,91.2
C-F,O=C1OC(S)CC1[C](F)F + [F],126.4
C-H,O=C1O[C](S)CC1C(F)(F)F + [H],94.6
S-H,O=C1OC([S])CC1C(F)(F)F + [H],88.8
C-H,O=C1OC(S)[CH]C1C(F)(F)F + [H],99.9
C-H,O=C1OC(S)C[C]1C(F)(F)F + [H],97.7

**COC(=O)CNS(=O)(=O)c1cccc(OC)c1**

bond,radicals formed,enthalpy of homolysis (kcal/mol)
C-O,[CH3] + COc1cccc(S(=O)(=O)NCC([O])=O)c1,90.5
C-O,C[O] + COc1cccc(S(=O)(=O)NC[C]=O)c1,102.3
C-C,CO[C]=O + [CH2]NS(=O)(=O)c1cccc(OC)c1,89.7
C-N,[CH2]C(=O)OC + COc1cccc(S([NH])(=O)=O)c1,86.5
N-S,COC(=O)C[NH] + COc1cccc([S](=O)=O)c1,75.1
C-S,COC(=O)CN[S](=O)=O + COc1c[c]ccc1,86.7
C-O,COC(=O)CNS(=O)(=O)c1c[c]ccc1 + C[O],103.2
C-O,COC(=O)CNS(=O)(=O)c1cccc([O])c1 + [CH3],67.3
C-H,[CH2]OC(=O)CNS(=O)(=O)c1cccc(OC)c1 + [H],100.2
C-H,COC(=O)[CH]NS(=O)(=O)c1cccc(OC)c1 + [H],86.7
N-H,COC(=O)C[N]S(=O)(=O)c1cccc(OC)c1 + [H],105.5
C-H,COC(=O)CNS(=O)(=O)c1[c]ccc(OC)c1 + [H],115.8
C-H,COC(=O)CNS(=O)(=O)c1c[c]cc(OC)c1 + [H],113.0
C-H,COC(=O)CNS(=O)(=O)c1cc[c]c(OC)c1 + [H],115.0
C-H,[CH2]Oc1cccc(S(=O)(=O)NCC(=O)OC)c1 + [H],99.2
C-H,COC(=O)CNS(=O)(=O)c1[c]c(OC)ccc1 + [H],114.3

**COC(C)=NCc1ccc(F)cc1**

bond,radicals formed,enthalpy of homolysis (kcal/mol)
C-O,[CH3] + CC([O])=NCc1ccc(F)cc1,71.9
C-O,C[O] + C[C]=NCc1ccc(F)cc1,96.4
C-C,CO[C]=NCc1ccc(F)cc1 + [CH3],95.3
C-N,COC(C)=[N] + [CH2]c1ccc(F)cc1,67.5
C-C,[CH2]N=C(C)OC + Fc1cc[c]cc1,92.1
C-F,COC(C)=NCc1cc[c]cc1 + [F],126.6
C-H,[CH2]OC(C)=NCc1ccc(F)cc1 + [H],99.1
C-H,[CH2]C(=NCc1ccc(F)cc1)OC + [H],95.5
C-H,COC(C)=N[CH]c1ccc(F)cc1 + [H],77.3
C-H,COC(C)=NCc1[c]cc(F)cc1 + [H],112.3
C-H,COC(C)=NCc1c[c]c(F)cc1 + [H],114.8